Calculated enthalpies of homolysis (isolated molecules, 298.15 K, some bonds left out, machine-learned potential, ±2 kJ/mol)

NCN1CCNCC1:

bond,radicals formed,enthalpy of homolysis (kJ/mol)
C-N,[NH2] (amino radical) + [CH2]N1CCNCC1,337
C-N,[CH2]N + C1CNCC[N]1,318
N-H,[NH]CN1CCNCC1 + [H] (hydrogen atom),423
C-H,N[CH]N1CCNCC1 + [H] (hydrogen atom),387
C-H,NCN1[CH]CNCC1 + [H] (hydrogen atom),386
C-H,NCN1C[CH]NCC1 + [H] (hydrogen atom),389
N-H,NCN1CC[N]CC1 + [H] (hydrogen atom),399

CSC1CCC(C)NC1:

bond,radicals formed,enthalpy of homolysis (kJ/mol)
C-S,[CH3] (methyl radical) + CC1CCC([S])CN1,308
C-S,C[S] + CC1CC[CH]CN1,310
C-H,[CH2]SC1CCC(C)NC1 + [H] (hydrogen atom),390
C-H,CS[C]1CCC(C)NC1 + [H] (hydrogen atom),393
C-H,CSC1[CH]CC(C)NC1 + [H] (hydrogen atom),411
C-H,CSC1C[CH]C(C)NC1 + [H] (hydrogen atom),420
C-H,CSC1CC[C](C)NC1 + [H] (hydrogen atom),383
C-H,[CH2]C1CCC(SC)CN1 + [H] (hydrogen atom),428
N-H,CSC1CCC(C)[N]C1 + [H] (hydrogen atom),401
C-H,CSC1[CH]NC(C)CC1 + [H] (hydrogen atom),389